# Tautomers (computed, isolated molecules, 298.15 K, machine-learned potential, ±0.7 kcal/mol)

tautomer A,tautomer B,ΔH (A to B) (kcal/mol),ΔG (A to B) (kcal/mol)
C=COC(=O)COC(F)(F)F,C=COC(O)=COC(F)(F)F,23.9,23.5
CC(=O)NCNS(=O)(=O)c1cccc(S)c1,C=C(O)NCNS(=O)(=O)c1cccc(S)c1,29.1,29.0
CC(=O)NCNS(=O)(=O)c1cccc(S)c1,CC(O)=NCNS(=O)(=O)c1cccc(S)c1,15.3,15.8
CC(=O)NCNS(=O)(=O)c1cccc(S)c1,C=C(O)NCNS(=O)(=O)C1=CC=CC(=S)C1,50.6,51.9
CC(=O)NCNS(=O)(=O)c1cccc(S)c1,CC(O)=NCNS(=O)(=O)C1=CC=CC(=S)C1,37.5,37.9
O=C(C=CCO)CBr,OCC=CC(O)=CBr,7.1,7.3